Bond lengths and angles (computed, gas phase, atoms numbered as in the SMILES, hydrogens last):

CSc1cccc(OCS)c1:

bond: length (Å)
- C1-S2: 1.795
- S2-C3: 1.757
- C3:C4: 1.402
- C4:C5: 1.381
- C5:C6: 1.397
- C6:C7: 1.387
- C7-O8: 1.368
- O8-C9: 1.404
- C9-S10: 1.813
- C7:C11: 1.397
- C11:C3: 1.387

angle: value (degrees)
- C1-S2-C3: 102.7
- S2-C3-C4: 116.4
- S2-C3-C11: 123.9
- C4-C3-C11: 119.7
- C3-C4-C5: 119.6
- C4-C5-C6: 121.5
- C5-C6-C7: 118.4
- C6-C7-O8: 124.8
- C6-C7-C11: 120.9
- O8-C7-C11: 114.3
- C7-O8-C9: 118.3
- O8-C9-S10: 115.0
- C7-C11-C3: 120.0

CC(C)[C@H](O)C(=O)CN(C)C:

bond: length (Å)
- C1-C2: 1.523
- C2-C3: 1.523
- C2-C4: 1.538
- C4-O5: 1.405
- C4-C6: 1.516
- C6=O7: 1.214
- C6-C8: 1.513
- C8-N9: 1.450
- N9-C10: 1.453
- N9-C11: 1.454

angle: value (degrees)
- C1-C2-C3: 111.0
- C1-C2-C4: 109.3
- C3-C2-C4: 111.5
- C2-C4-O5: 111.4
- C2-C4-C6: 110.9
- O5-C4-C6: 109.5
- C4-C6-O7: 120.0
- C4-C6-C8: 118.7
- O7-C6-C8: 121.3
- C6-C8-N9: 112.5
- C8-N9-C10: 110.5
- C8-N9-C11: 110.2
- C10-N9-C11: 110.3

N#C[C@](N)(F)Cc1ccncc1:

bond: length (Å)
- N1#C2: 1.155
- C2-C3: 1.480
- C3-N4: 1.408
- C3-F5: 1.406
- C3-C6: 1.530
- C6-C7: 1.502
- C7:C8: 1.392
- C8:C9: 1.391
- C9:N10: 1.334
- N10:C11: 1.336
- C11:C12: 1.389
- C12:C7: 1.393

angle: value (degrees)
- N1-C2-C3: 178.5
- C2-C3-N4: 109.4
- C2-C3-F5: 105.5
- C2-C3-C6: 110.1
- N4-C3-F5: 112.4
- N4-C3-C6: 112.0
- F5-C3-C6: 107.2
- C3-C6-C7: 111.8
- C6-C7-C8: 121.0
- C6-C7-C12: 121.5
- C8-C7-C12: 117.5
- C7-C8-C9: 119.2
- C8-C9-N10: 123.7
- C9-N10-C11: 116.8

O[C@H](S[C@H]1CCCOC1)[C@H]1NC[C@@H]([C@H](O)c2ncc[nH]2)C[C@@H]1F:

bond: length (Å)
- O1-C2: 1.402
- C2-S3: 1.826
- S3-C4: 1.814
- C4-C5: 1.526
- C5-C6: 1.526
- C6-C7: 1.518
- C7-O8: 1.415
- O8-C9: 1.417
- C2-C10: 1.534
- C10-N11: 1.471
- N11-C12: 1.462
- C12-C13: 1.540
- C13-C14: 1.536
- C14-O15: 1.425
- C14-C16: 1.494
- C16:N17: 1.313
- N17:C18: 1.377
- C18:C19: 1.367
- C19:N20: 1.374
- C13-C21: 1.540
- C21-C22: 1.512
- C22-F23: 1.395
- C9-C4: 1.525
- C22-C10: 1.526
- N20:C16: 1.356

angle: value (degrees)
- O1-C2-S3: 112.9
- O1-C2-C10: 108.7
- S3-C2-C10: 110.9
- C2-S3-C4: 99.6
- S3-C4-C5: 108.8
- S3-C4-C9: 111.3
- C5-C4-C9: 109.8
- C4-C5-C6: 110.0
- C5-C6-C7: 110.1
- C6-C7-O8: 111.2
- C7-O8-C9: 111.3
- O8-C9-C4: 111.3
- C2-C10-N11: 109.5
- C2-C10-C22: 115.2